**Computed electron affinities of radicals (gas phase, 298.15 K, ±0.5 kcal/mol)**

radical: anion | electron affinity (kcal/mol)
CS(=O)(=O)[CH]NC(=O)OCN: CS(=O)(=O)[CH-]NC(=O)OCN | 47.3
[CH2]S(=O)(=O)CNC(=O)OCN: [CH2-]S(=O)(=O)CNC(=O)OCN | 59.2
CS(=O)(=O)C[N]C(=O)OCN: CS(=O)(=O)C[N-]C(=O)OCN | 84.0